Reaction thermochemistry (calculated, isolated molecules, 298.15 K, from a machine-learned potential, ±0.7 kcal/mol):

| reaction | type | heat of reaction (kcal/mol) | ΔG (kcal/mol) |
| --- | --- | --- | --- |
| CCC(=O)C=CCC(C)C + ClCl (chlorine) ⇌ CCC(=O)C=CCC(C)CCl + Cl (hydrogen chloride) | chlorination of a saturated carbon | -29.3 | -28.4 |
| CCC(=O)C=CCC(C)C + ClCl (chlorine) ⇌ CC(C)CC=CC(=O)CCCl + Cl (hydrogen chloride) | chlorination of a saturated carbon | -28.4 | -27.7 |
| CCC(=O)C=CCC(F)(F)F + C=CC=C (1,3-butadiene) ⇌ CCC(=O)C1CC=CCC1CC(F)(F)F | Diels-Alder reaction with 1,3-butadiene | -38.4 | -22.9 |
| CCC(=O)C=CCC(F)(F)F + C#N (hydrogen cyanide) ⇌ CCC(O)(C#N)C=CCC(F)(F)F | addition of hydrogen cyanide to the carbonyl group | -9.1 | 2.5 |
| CCC(=O)C=CCC(N)=O + Cl (hydrogen chloride) ⇌ CCC(=O)C(Cl)CCC(N)=O | addition of hydrogen chloride to the C=C bond | -11.4 | -1.1 |
| CCC(=O)C=CCC(N)=O + [H][H] (hydrogen) ⇌ CCC(O)C=CCC(N)=O | hydrogenation of the C=O bond | -11.7 | -2.9 |
| CCC(=O)C=CCC1CC1 + BrBr (bromine) ⇌ CCC(=O)C(Br)C(Br)CC1CC1 | addition of bromine to the C=C bond | -26.6 | -14.6 |
| CCC(=O)C=CCC1CC1 + Cl (hydrogen chloride) ⇌ CCC(=O)CC(Cl)CC1CC1 | addition of hydrogen chloride to the C=C bond | -14.4 | -3.4 |
| CCC(=O)C=CCCc1ccccc1 + O[N+](=O)[O-] (nitric acid) ⇌ CCC(=O)C=CCCc1ccccc1[N+](=O)[O-] + O (water) | nitration of the aromatic ring with nitric acid | -28.6 | -26.8 |
| CCC(=O)C=CCCc1ccccc1 + C=CC=C (1,3-butadiene) ⇌ CCC(=O)C1CC=CCC1CCc1ccccc1 | Diels-Alder reaction with 1,3-butadiene | -35.8 | -20.2 |
| CCC(=O)C=CCCl + ClCl (chlorine) ⇌ CC(Cl)C(=O)C=CCCl + Cl (hydrogen chloride) | chlorination of a saturated carbon | -28.0 | -27.0 |
| CCC(=O)C=CCCl + C (methane) ⇌ CC (ethane) + CC(=O)C=CCCl | exchange of groups with methane | 3.1 | 2.2 |
| CCC(=O)C=CCN + C#N (hydrogen cyanide) ⇌ CCC(O)(C#N)C=CCN | addition of hydrogen cyanide to the carbonyl group | -9.1 | 2.2 |
| CCC(=O)C=CCN + O (water) ⇌ CCC(=O)C(O)CCN | addition of water to the C=C bond | -10.1 | 2.0 |
| CCC(=O)C=CCNC(C)=O + [H][H] (hydrogen) ⇌ CCC(=O)CCCNC(C)=O | hydrogenation of the C=C bond | -30.7 | -21.6 |
| CCC(=O)C=CCNC(C)=O + Cl (hydrogen chloride) ⇌ CCC(=O)C(Cl)CCNC(C)=O | addition of hydrogen chloride to the C=C bond | -15.0 | -4.0 |
| CCC(=O)C=CCOC + C=CC=C (1,3-butadiene) ⇌ CCC(=O)C1CC=CCC1COC | Diels-Alder reaction with 1,3-butadiene | -39.3 | -23.3 |
| CCC(=O)C=CCOC + Cl (hydrogen chloride) ⇌ CCC(=O)CC(Cl)COC | addition of hydrogen chloride to the C=C bond | -14.3 | -3.2 |
| CCC(=O)C=CCS + CO (methanol) ⇌ CCC(O)(C=CCS)OC | addition of methanol to the carbonyl group | -6.2 | 7.0 |
| CCC(=O)C=CCS + C=CC=C (1,3-butadiene) ⇌ CCC(=O)C1CC=CCC1CS | Diels-Alder reaction with 1,3-butadiene | -38.6 | -23.3 |
| CCC=CC(=O)CBr + CO (methanol) ⇌ CCC=CC(O)(CBr)OC | addition of methanol to the carbonyl group | -9.2 | 4.0 |
| CCC=CC(=O)CBr + C#N (hydrogen cyanide) ⇌ CCC=CC(O)(C#N)CBr | addition of hydrogen cyanide to the carbonyl group | -9.6 | 2.0 |
| CCC=CC(=O)CC(=O)O + C=CC=C (1,3-butadiene) ⇌ CCC1CC=CCC1C(=O)CC(=O)O | Diels-Alder reaction with 1,3-butadiene | -36.3 | -21.5 |
| CCC=CC(=O)CC(=O)O + CO (methanol) ⇌ CCC=CC(O)(CC(=O)O)OC | addition of methanol to the carbonyl group | -9.1 | 3.9 |